Conformers of CC(=O)[C@@H]1C[C@@H](C(N)=O)[C@@H](Br)N1, calculated (isolated molecules, atoms numbered as in the SMILES, hydrogens last, from a machine-learned potential, ±0.004 eV):

conformer  shape                                                                                  ΔE (eV)
1          C1-C2-C4-C5 163°; C5-C6-C7-N8 -11°; C6-C7-N8-H20 13°                                   0.000
2          C1-C2-C4-C5 75°; C5-C6-C7-N8 168°; C6-C7-N8-H20 -30°                                   0.013
3          C1-C2-C4-C5 82°; C5-C6-C7-N8 -5°; C6-C7-N8-H20 173°                                    0.014
4          C1-C2-C4-C5 -70°; C5-C6-C7-N8 70°; C6-C7-N8-H20 172°; hydrogen bond N8-H···N12 2.16 Å  0.043